## Bond dissociation enthalpies of CCC(=O)C1CO1 (computed, isolated molecules, 298.15 K, ±0.4 kcal/mol)

{"bond": "C-C", "radicals_formed": "[CH3] + [CH2]C(=O)C1CO1", "bond_dissociation_enthalpy_kcal_per_mol": 83.9}
{"bond": "C-C", "radicals_formed": "[CH2]C + O=[C]C1CO1", "bond_dissociation_enthalpy_kcal_per_mol": 85.9}
{"bond": "C-C", "radicals_formed": "CC[C]=O + [CH]1CO1", "bond_dissociation_enthalpy_kcal_per_mol": 88.7}
{"bond": "C-H", "radicals_formed": "C[CH]C(=O)C1CO1 + [H]", "bond_dissociation_enthalpy_kcal_per_mol": 90.5}
{"bond": "C-H", "radicals_formed": "CCC(=O)[C]1CO1 + [H]", "bond_dissociation_enthalpy_kcal_per_mol": 98.4}
{"bond": "C-H", "radicals_formed": "[CH2]CC(=O)C1CO1 + [H]", "bond_dissociation_enthalpy_kcal_per_mol": 101.6}
{"bond": "C-H", "radicals_formed": "CCC(=O)C1[CH]O1 + [H]", "bond_dissociation_enthalpy_kcal_per_mol": 103.9}